Computed vibrations (gas phase, harmonic)

CN([C@H]1CCCO1)[C@H]1NCCC[C@@H]1SCC(N)=O, C12H23N3O2S

Vibrational wavenumbers, cm⁻¹: 27, 40, 47, 62, 77, 91, 106, 129, 136, 189, 199, 222, 248, 256, 264, 300, 307, 333, 342, 358, 404, 442, 446, 466, 510, 530, 542, 555, 584, 625, 673, 685, 781, 796, 811, 857, 877, 878, 891, 894, 906, 921, 934, 954, 958, 964, 996, 1025, 1058, 1072, 1087, 1099, 1109, 1120, 1130, 1136, 1148, 1167, 1177, 1186, 1196, 1215, 1218, 1239, 1250, 1263, 1268, 1284, 1318, 1320, 1325, 1346, 1364, 1371, 1376, 1384, 1388, 1389, 1396, 1413, 1421, 1443, 1460, 1486, 1489, 1490, 1502, 1503, 1507, 1515, 1518, 1545, 1602, 1750, 2961, 2974, 3009, 3021, 3023, 3026, 3055, 3056, 3061, 3068, 3074, 3076, 3087, 3090, 3092, 3116, 3122, 3131, 3134, 3144, 3486, 3579, 3730
Zero-point energy: 943.8 kJ/mol
Entropy at 298.15 K (vibrations below 60 cm^-1 counted as 60): 582.4 J/(mol K)
Rotational constants (GHz): 0.414, 0.382, 0.263

CN([C@H]1CCCO1)[C@@H]1NCCC[C@H]1SCC(N)=O, C12H23N3O2S

Vibrational wavenumbers, cm⁻¹: 44, 53, 65, 73, 87, 100, 122, 148, 164, 178, 210, 248, 262, 270, 296, 298, 325, 343, 348, 368, 419, 441, 470, 514, 531, 543, 565, 597, 604, 649, 661, 734, 772, 790, 799, 822, 876, 879, 882, 889, 907, 919, 925, 948, 963, 966, 989, 1012, 1034, 1064, 1077, 1102, 1109, 1123, 1130, 1135, 1143, 1160, 1189, 1195, 1205, 1208, 1216, 1252, 1258, 1260, 1267, 1276, 1316, 1323, 1328, 1335, 1351, 1371, 1371, 1385, 1386, 1389, 1394, 1412, 1437, 1450, 1460, 1484, 1490, 1491, 1500, 1505, 1508, 1511, 1533, 1537, 1650, 1769, 2982, 3014, 3015, 3023, 3027, 3028, 3046, 3053, 3065, 3067, 3069, 3077, 3088, 3090, 3093, 3106, 3124, 3126, 3135, 3136, 3497, 3534, 3668
Zero-point energy: 946.3 kJ/mol
Entropy at 298.15 K (vibrations below 60 cm^-1 counted as 60): 569.9 J/(mol K)
Rotational constants (GHz): 0.486, 0.345, 0.238

CN([C@H]1CCCO1)[C@@H]1NCCC[C@@H]1SCC(N)=O, C12H23N3O2S

Vibrational wavenumbers, cm⁻¹: 22, 40, 47, 56, 65, 72, 122, 144, 169, 174, 212, 232, 254, 277, 281, 303, 329, 331, 360, 384, 426, 445, 478, 510, 514, 528, 570, 587, 590, 663, 668, 684, 738, 796, 800, 838, 870, 875, 878, 889, 908, 914, 922, 942, 950, 952, 979, 1000, 1045, 1067, 1078, 1088, 1095, 1103, 1119, 1129, 1150, 1155, 1177, 1198, 1215, 1221, 1228, 1248, 1255, 1259, 1272, 1294, 1307, 1319, 1334, 1342, 1358, 1370, 1373, 1374, 1378, 1398, 1399, 1403, 1428, 1453, 1458, 1482, 1491, 1492, 1501, 1502, 1511, 1511, 1523, 1537, 1613, 1764, 2934, 2992, 3001, 3020, 3028, 3035, 3062, 3063, 3066, 3075, 3084, 3094, 3098, 3103, 3104, 3115, 3125, 3137, 3138, 3141, 3494, 3584, 3726
Zero-point energy: 945.2 kJ/mol
Entropy at 298.15 K (vibrations below 60 cm^-1 counted as 60): 579.9 J/(mol K)
Rotational constants (GHz): 0.683, 0.217, 0.186

CN([C@H]1CCCOCC1)[C@@H]1CCCSC1, C12H23NOS

Vibrational wavenumbers, cm⁻¹: 45, 58, 66, 116, 164, 166, 182, 212, 228, 248, 262, 287, 297, 332, 348, 354, 382, 401, 464, 474, 493, 529, 574, 608, 692, 765, 787, 804, 839, 843, 859, 876, 887, 907, 921, 950, 956, 1001, 1034, 1048, 1063, 1068, 1086, 1091, 1101, 1121, 1130, 1150, 1156, 1162, 1186, 1215, 1221, 1235, 1255, 1266, 1274, 1290, 1297, 1307, 1322, 1327, 1345, 1354, 1361, 1376, 1384, 1387, 1392, 1403, 1408, 1421, 1425, 1461, 1465, 1470, 1474, 1486, 1492, 1496, 1498, 1502, 1511, 1519, 1523, 2963, 2993, 3003, 3015, 3025, 3028, 3030, 3032, 3034, 3035, 3039, 3048, 3069, 3070, 3076, 3080, 3086, 3087, 3095, 3098, 3100, 3104, 3116
Zero-point energy: 904.2 kJ/mol
Entropy at 298.15 K (vibrations below 60 cm^-1 counted as 60): 510.3 J/(mol K)
Rotational constants (GHz): 1.063, 0.265, 0.256

CN(C1CCCOCCC1)[C@H]1CN1, C10H20N2O

Vibrational wavenumbers, cm⁻¹: 59, 66, 100, 140, 175, 184, 189, 222, 255, 283, 305, 319, 354, 406, 425, 442, 504, 518, 562, 616, 758, 778, 792, 869, 872, 877, 892, 911, 921, 965, 982, 1011, 1023, 1046, 1060, 1067, 1100, 1108, 1130, 1143, 1148, 1161, 1168, 1189, 1205, 1226, 1263, 1266, 1273, 1276, 1289, 1308, 1312, 1321, 1347, 1367, 1381, 1389, 1392, 1413, 1414, 1422, 1429, 1459, 1480, 1488, 1492, 1500, 1502, 1507, 1510, 1522, 1533, 2979, 2991, 3014, 3023, 3030, 3032, 3036, 3050, 3062, 3068, 3072, 3081, 3086, 3086, 3093, 3102, 3132, 3133, 3228, 3496
Zero-point energy: 790.6 kJ/mol
Entropy at 298.15 K (vibrations below 60 cm^-1 counted as 60): 468.2 J/(mol K)
Rotational constants (GHz): 1.430, 0.460, 0.434